A distorted molecule, calculated forces (eV/Å, ±0.009) and positions (Å). Atoms in the order of the SMILES, hydrogens last

## CC(=O)C[C@H]1C[C@@H]1/C=C/OC(C)=O

Energy above the relaxed shape: 2.11 eV

atom Fx Fy Fz x y z
C1 -0.27 -1.50 2.03 0.71 -3.88 2.86
C2 1.05 1.09 -4.92 0.31 -2.90 1.86
O3 -0.56 -0.11 3.90 0.49 -3.06 0.60
C4 0.10 0.63 2.55 -0.25 -1.60 2.31
C5 2.54 0.77 -0.23 -0.66 -0.61 1.30
C6 -6.17 2.83 -1.46 -0.47 0.84 1.62
C7 -1.64 -0.80 -2.81 0.53 0.30 0.79
C8 3.34 -5.29 -0.31 0.55 0.60 -0.67
C9 -3.39 5.24 -0.75 0.15 1.65 -1.28
O10 0.32 -0.50 0.98 0.22 1.81 -2.67
C11 -1.57 0.90 1.49 -0.41 2.87 -3.21
C12 2.82 -0.21 -3.40 -0.27 2.87 -4.65
O13 1.04 -1.12 -0.64 -1.05 3.71 -2.58
H14 0.91 0.22 -0.74 -0.21 -4.22 3.43
H15 -0.44 0.15 -0.84 1.37 -3.51 3.67
H16 -0.20 0.08 -0.01 1.20 -4.74 2.41
H17 -0.17 -0.07 -0.12 -1.08 -1.84 2.99
H18 -0.70 -0.89 -1.26 0.46 -1.09 3.07
H19 -0.51 0.00 -0.11 -1.29 -0.91 0.49
H20 2.72 -1.57 1.96 -1.36 1.51 1.04
H21 0.15 0.25 0.81 -0.28 1.15 2.61
H22 2.67 -0.79 0.86 1.41 0.20 1.27
H23 -1.29 2.08 1.70 1.07 -0.26 -1.36
H24 1.62 -1.85 -1.03 -0.47 2.52 -0.77
H25 -0.18 0.94 1.10 -0.57 1.95 -5.23
H26 -1.64 -0.12 0.82 0.87 2.89 -4.93
H27 -0.54 -0.36 0.43 -0.60 3.78 -5.15